# Geometry and vibrations, calculated (isolated molecules, Å, at the energy minimum)

## NS(=O)(=O)[C@@]1(F)N[C@@H](S(=O)(=O)CC(F)(F)F)CO1, C5H8F4N2O5S2

26
NS(=O)(=O)[C@@]1(F)N[C@@H](S(=O)(=O)CC(F)(F)F)CO1 C5H8F4N2O5S2
S 0.296 1.604 -0.528
N 0.295 -0.929 0.274
C 1.489 0.611 -2.881
O -0.202 -0.216 2.345
H -0.322 1.730 -2.748
F 2.302 1.650 -2.990
H 0.649 1.634 2.149
F 1.236 0.151 -4.106
S -1.987 -1.878 1.360
C 1.053 0.282 0.446
C 0.900 0.599 1.937
H 1.799 0.310 2.478
N -2.806 -0.525 1.025
F 2.152 -0.357 -2.222
O -1.977 -2.702 0.200
H 2.091 0.217 0.131
C -0.252 -1.312 1.534
H -2.897 0.068 1.839
O 1.179 2.727 -0.498
F 0.447 -2.365 2.065
C 0.189 0.947 -2.190
O -1.071 1.739 -0.111
H -2.451 -0.015 0.226
O -2.419 -2.342 2.630
H 0.746 -1.686 -0.217
H -0.437 0.058 -2.149

Vibrational wavenumbers, cm⁻¹: 18, 29, 52, 73, 85, 126, 136, 157, 173, 205, 222, 243, 278, 281, 300, 307, 318, 361, 367, 371, 456, 494, 501, 515, 524, 541, 550, 579, 607, 641, 675, 699, 715, 814, 816, 867, 883, 898, 908, 986, 1021, 1056, 1064, 1100, 1102, 1105, 1164, 1178, 1192, 1213, 1239, 1254, 1269, 1300, 1314, 1323, 1352, 1393, 1395, 1440, 1445, 1448, 1522, 1602, 3081, 3089, 3129, 3154, 3158, 3522, 3604, 3629
Zero-point energy: 446.4 kJ/mol
Entropy at 298.15 K (vibrations below 60 cm^-1 counted as 60): 559.8 J/(mol K)
Rotational constants (GHz): 0.660, 0.222, 0.209

## NS(=O)(=O)[C@@]1(F)N[C@H](S(=O)(=O)CC(F)(F)F)CO1, C5H8F4N2O5S2

26
NS(=O)(=O)[C@@]1(F)N[C@H](S(=O)(=O)CC(F)(F)F)CO1 C5H8F4N2O5S2
H 1.855 -0.219 1.824
C -1.078 1.396 -0.775
H -1.345 1.299 -1.825
C 2.405 0.608 1.382
S -2.215 -1.796 -0.986
H -3.927 -2.390 0.305
C 3.457 0.070 0.443
N -0.072 -0.552 0.044
O -1.989 0.642 0.028
H -1.131 2.431 -0.452
H 0.343 -1.360 -0.395
H 2.887 1.191 2.165
C 0.277 0.729 -0.515
F -1.844 -1.051 1.441
O -1.579 -3.048 -0.751
F 4.215 -0.822 1.082
F 4.254 1.014 -0.036
N -3.776 -1.939 -0.586
O 0.330 2.059 1.764
H -4.307 -1.091 -0.722
C -1.480 -0.614 0.209
F 2.901 -0.563 -0.606
O -2.147 -1.138 -2.248
S 1.202 1.729 0.679
H 0.895 0.662 -1.406
O 1.868 2.753 -0.065

Vibrational wavenumbers, cm⁻¹: 25, 30, 45, 56, 61, 120, 129, 137, 198, 215, 228, 237, 282, 288, 309, 316, 336, 367, 373, 401, 454, 470, 502, 512, 535, 548, 554, 576, 596, 605, 665, 674, 695, 793, 816, 867, 886, 895, 906, 984, 1031, 1044, 1080, 1083, 1103, 1129, 1166, 1187, 1193, 1218, 1229, 1247, 1270, 1300, 1313, 1334, 1352, 1402, 1407, 1421, 1444, 1465, 1514, 1593, 3089, 3094, 3136, 3159, 3165, 3540, 3584, 3659
Zero-point energy: 446.4 kJ/mol
Entropy at 298.15 K (vibrations below 60 cm^-1 counted as 60): 564.2 J/(mol K)
Rotational constants (GHz): 0.670, 0.215, 0.191

## NS(=O)(=O)[C@]1(NCBr)C[C@@H](Cl)C1, C5H10BrClN2O2S

22
NS(=O)(=O)[C@]1(NCBr)C[C@@H](Cl)C1 C5H10BrClN2O2S
C -0.244 0.483 2.313
Cl -3.156 -0.012 -2.217
N -0.389 -0.540 1.378
N 2.143 1.006 -0.102
H 2.693 1.414 -0.843
O 1.538 -0.425 -1.991
H -0.865 -0.044 -2.697
S 1.520 -0.433 -0.558
C -0.208 -0.346 -0.030
H 2.596 0.982 0.803
C -0.957 0.837 -0.683
H -0.464 1.453 1.885
H -1.867 -1.703 -0.339
H -0.823 0.294 3.207
H -0.366 1.695 -0.988
H -0.497 -2.129 -1.412
O 2.100 -1.507 0.183
H -0.102 -1.455 1.695
Br 1.600 0.725 3.145
C -1.029 -1.321 -0.919
H -1.782 1.147 -0.046
C -1.440 -0.122 -1.783

Vibrational wavenumbers, cm⁻¹: 29, 55, 70, 124, 152, 155, 209, 237, 254, 280, 295, 354, 375, 400, 439, 455, 490, 513, 554, 567, 597, 610, 661, 768, 830, 875, 908, 934, 998, 1011, 1072, 1092, 1103, 1115, 1147, 1178, 1207, 1241, 1263, 1268, 1282, 1291, 1314, 1333, 1395, 1464, 1484, 1490, 1533, 1577, 3084, 3091, 3127, 3152, 3160, 3171, 3208, 3507, 3577, 3641
Zero-point energy: 435.2 kJ/mol
Entropy at 298.15 K (vibrations below 60 cm^-1 counted as 60): 483.5 J/(mol K)
Rotational constants (GHz): 0.937, 0.297, 0.250